# Geometry, calculated (gas phase, Å, at the energy minimum)

25
C10H11NO3
C 0.870 -2.124 -0.058
O -0.131 0.877 -3.971
H 0.984 -2.587 0.912
C 1.243 -2.077 -2.431
C -0.326 -0.336 1.160
H -1.651 0.850 0.146
C 1.389 -2.712 -1.201
N -1.317 0.591 1.056
H 0.218 2.095 3.586
H 1.909 -3.657 -1.136
H 0.657 2.198 1.870
C 0.577 -0.858 -2.508
H -2.911 1.406 2.092
H 0.305 3.682 2.778
C -1.835 1.302 2.198
C 0.038 2.637 2.655
C 0.046 -0.273 -1.357
H -0.439 0.688 -1.466
H -1.591 0.707 3.078
C 0.439 -0.178 -3.813
H 1.649 -2.520 -3.331
O 0.125 -0.705 2.231
O -1.335 2.606 2.309
H 0.900 -0.706 -4.667
C 0.186 -0.906 -0.130
SMILES: COCNC(=O)c1cccc(C=O)c1

29
C11H13NO4
H -2.290 0.034 -4.113
H 0.919 -0.301 5.857
H 1.059 -1.370 -3.618
C 0.721 1.413 -0.571
O -0.704 1.587 4.058
H 0.833 1.803 -1.573
C -0.025 -0.299 0.953
C -0.115 -0.230 5.527
H -0.519 -1.244 1.128
H 1.818 3.032 0.310
O -0.754 -1.806 -1.295
C -1.491 -0.581 -3.708
N -0.932 0.072 -2.553
C 1.200 1.611 1.785
O 0.487 -0.162 3.262
C 0.431 -1.701 -4.448
C 0.538 0.410 1.996
C -0.571 -0.608 -1.428
H -0.709 0.285 6.273
C -0.172 0.529 4.238
H 1.041 -1.809 -5.339
H 1.633 2.144 2.619
H -0.015 -2.662 -4.184
C 1.293 2.106 0.492
O -0.571 -0.746 -4.752
H -0.796 1.065 -2.584
H -0.484 -1.242 5.377
C 0.056 0.210 -0.341
H -1.881 -1.542 -3.371
SMILES: COCNC(=O)c1cccc(OC(C)=O)c1

24
C10H10N2O2
N 3.219 -3.517 -1.592
C 0.279 0.393 0.184
H -2.302 3.101 -0.750
H -3.527 -0.611 1.304
O -3.350 0.905 -0.103
C -2.008 1.084 -0.108
C 0.724 1.655 -0.194
C 1.206 -0.711 0.566
H -4.905 -0.322 0.218
O 0.860 -1.645 1.265
C -0.211 2.634 -0.527
H 1.777 1.898 -0.190
H 3.165 -2.157 1.260
H -1.382 -0.883 0.556
H 4.425 -1.336 0.326
N 2.491 -0.604 0.094
C -1.565 2.354 -0.493
C 3.401 -1.703 0.301
H 0.121 3.623 -0.806
H 2.651 -0.004 -0.696
C 3.295 -2.735 -0.745
C -3.824 -0.374 0.282
H -3.454 -1.148 -0.392
C -1.087 0.104 0.239
SMILES: COc1cccc(C(=O)NCC#N)c1

35
C13H19NO2
H 1.095 -2.197 -4.323
H -1.626 -1.536 -1.048
C 0.946 -0.991 -1.900
H -0.726 -3.046 -1.161
C -0.745 1.991 0.735
H -1.746 3.829 1.219
H 1.447 -1.770 -1.326
N 0.542 0.029 -0.956
H -0.220 -0.018 -4.184
C -1.111 3.034 1.584
H 0.881 -3.433 -3.078
C -1.208 -2.262 -1.745
C 0.128 2.023 3.382
H 1.669 -0.556 -2.594
C -0.215 -1.601 -2.695
H 1.089 0.142 2.885
H -0.412 -3.109 -4.234
C 0.489 0.972 2.549
H 0.797 0.131 5.157
H -1.716 -0.950 -4.111
H -1.123 1.971 -0.278
H -0.947 3.861 3.567
H -1.367 0.235 -2.858
O 0.504 2.130 4.681
H 1.512 1.354 6.232
C 0.374 -2.646 -3.638
C 1.315 1.091 5.199
O 0.781 -1.273 0.883
H 0.409 0.969 -1.278
C 0.060 0.967 1.219
H -2.031 -2.704 -2.308
H 2.256 1.018 4.653
C -0.917 -0.517 -3.508
C -0.675 3.059 2.896
C 0.491 -0.198 0.381
SMILES: COc1cccc(C(=O)NCC(C)(C)C)c1

26
C10H10F3NO2
H 2.082 0.397 -0.016
H 3.637 2.061 0.177
H 0.241 3.578 -2.236
C -0.047 -0.969 0.568
H 4.459 2.794 -1.218
C -1.184 0.875 -0.747
H -1.970 2.503 -1.905
F -2.094 -3.762 0.093
H -2.148 0.397 -0.638
C -2.428 -3.376 1.322
C 1.303 2.075 -1.147
H -1.969 -0.591 1.176
O 0.935 -1.684 0.664
F -3.616 -2.755 1.235
H -0.435 -2.994 1.954
C -1.389 -2.473 1.944
N -1.228 -1.268 1.185
C 3.652 2.138 -0.911
H 3.799 1.148 -1.344
O 2.461 2.734 -1.397
C 0.146 2.661 -1.672
C 1.216 0.892 -0.425
C -1.083 2.058 -1.478
H -1.703 -2.271 2.968
F -2.602 -4.471 2.066
C -0.034 0.303 -0.217
SMILES: COc1cccc(C(=O)NCC(F)(F)F)c1

23
C9H10FNO2
C -3.498 -1.972 0.156
H -2.332 -1.094 -1.342
H 2.628 0.835 2.452
C 0.432 1.516 -1.954
C -1.409 -0.764 0.464
C -0.368 0.074 -0.208
H -3.251 -2.365 1.136
O -1.384 -0.990 1.657
C 3.328 0.486 1.692
H 0.266 2.047 -2.881
C 0.857 0.188 0.454
H 2.456 2.218 -1.728
N -2.372 -1.293 -0.360
F -4.576 -1.107 0.304
H 4.339 0.751 1.978
H -3.816 -2.753 -0.529
H -1.549 0.704 -1.901
C 1.869 0.957 -0.105
O 3.094 1.127 0.450
H 0.973 -0.329 1.393
C 1.654 1.622 -1.316
C -0.589 0.740 -1.407
H 3.247 -0.598 1.595
SMILES: COc1cccc(C(=O)NCF)c1